Conformers (computed, isolated molecules, atoms numbered as in the SMILES, hydrogens last, machine-learned potential, ±0.004 eV)

C=CCNC(=O)O

conformer: shape | relative energy (eV)
1: C1-C2-C3-N4 -120°; C2-C3-N4-C5 -104°; C3-N4-C5-O6 -7°; N4-C5-O7-H14 179° | 0.000
2: C1-C2-C3-N4 6°; C2-C3-N4-C5 -97°; C3-N4-C5-O6 -8°; N4-C5-O7-H14 179° | 0.002
3: C1-C2-C3-N4 113°; C2-C3-N4-C5 -82°; C3-N4-C5-O6 -10°; N4-C5-O7-H14 178° | 0.034
4: C1-C2-C3-N4 -121°; C2-C3-N4-C5 -94°; C3-N4-C5-O6 171°; N4-C5-O7-H14 -178° | 0.071
5: C1-C2-C3-N4 -121°; C2-C3-N4-C5 -152°; C3-N4-C5-O6 -173°; N4-C5-O7-H14 178° | 0.073

14
C=CCNC(=O)O conformer 1, 0.000 eV
C -0.019 -0.669 -2.533
C -0.427 -0.581 -1.269
C -0.252 0.647 -0.429
N 0.554 0.390 0.748
C 0.001 0.274 1.975
O -1.157 0.475 2.260
O 0.937 -0.094 2.885
H -0.162 -1.570 -3.112
H 0.467 0.165 -3.022
H -0.908 -1.425 -0.789
H -1.213 1.004 -0.062
H 0.206 1.440 -1.019
H 1.504 0.083 0.641
H 0.469 -0.139 3.725

14
C=CCNC(=O)O conformer 2, 0.002 eV
C 1.912 -0.295 -0.565
C 1.024 -1.274 -0.423
C -0.451 -1.083 -0.214
N -0.893 0.287 -0.300
C -1.071 1.039 0.808
O -1.018 0.650 1.951
O -1.344 2.325 0.472
H 1.616 0.745 -0.534
H 2.960 -0.511 -0.706
H 1.352 -2.307 -0.450
H -1.003 -1.679 -0.943
H -0.733 -1.444 0.775
H -0.875 0.764 -1.182
H -1.477 2.782 1.309

14
C=CCNC(=O)O conformer 3, 0.034 eV
C -1.300 1.829 -0.300
C -0.457 1.308 0.588
C -0.468 -0.140 0.978
N 0.721 -0.850 0.539
C 0.808 -1.309 -0.729
O -0.094 -1.347 -1.532
O 2.059 -1.762 -0.992
H -1.261 2.874 -0.569
H -2.044 1.213 -0.787
H 0.298 1.933 1.052
H -0.535 -0.250 2.059
H -1.326 -0.637 0.531
H 1.577 -0.769 1.057
H 2.022 -2.094 -1.895

14
C=CCNC(=O)O conformer 4, 0.071 eV
C -0.568 -0.229 2.481
C -0.682 -0.117 1.159
C 0.321 -0.672 0.193
N 0.896 0.356 -0.659
C 0.451 0.701 -1.889
O 0.831 1.659 -2.522
O -0.473 -0.171 -2.363
H -1.311 0.181 3.149
H 0.273 -0.743 2.928
H -1.526 0.405 0.724
H 1.128 -1.163 0.737
H -0.140 -1.411 -0.456
H 1.484 1.053 -0.238
H -0.684 0.152 -3.244

C=CN(C#N)C(=O)O

1: C1-C2-N3-C4 0°; C2-N3-C6-O7 0°; N3-C6-O8-H12 180° | 0.000
2: C1-C2-N3-C4 -1°; C2-N3-C6-O7 180°; N3-C6-O8-H12 180° | 0.071
3: C1-C2-N3-C4 -180°; C2-N3-C6-O7 0°; N3-C6-O8-H12 -180° | 0.142
4: C1-C2-N3-C4 1°; C2-N3-C6-O7 0°; N3-C6-O8-H12 0° | 0.155
5: C1-C2-N3-C4 180°; C2-N3-C6-O7 180°; N3-C6-O8-H12 -180° | 0.248

12
C=CN(C#N)C(=O)O conformer 1, 0.000 eV
C -2.057 -0.691 0.091
C -0.750 -0.869 -0.053
N 0.195 0.189 0.009
C -0.232 1.447 0.225
N -0.676 2.501 0.414
C 1.550 -0.092 -0.154
O 1.980 -1.194 -0.346
O 2.273 1.027 -0.066
H -2.493 0.282 0.266
H -2.708 -1.547 0.029
H -0.275 -1.820 -0.230
H 3.194 0.767 -0.186

12
C=CN(C#N)C(=O)O conformer 2, 0.071 eV
C -0.726 -1.653 -1.053
C -0.342 -0.399 -0.849
N 0.133 0.077 0.405
C 0.187 -0.776 1.448
N 0.199 -1.574 2.287
C 0.548 1.385 0.646
O 0.940 1.773 1.708
O 0.446 2.128 -0.465
H -1.075 -1.936 -2.032
H -0.701 -2.400 -0.273
H -0.356 0.364 -1.607
H 0.748 3.010 -0.216

12
C=CN(C#N)C(=O)O conformer 3, 0.142 eV
C -0.342 -1.736 -1.046
C -0.922 -0.745 -0.378
N -0.280 0.362 0.254
C -1.088 1.246 0.878
N -1.833 1.966 1.396
C 1.096 0.572 0.256
O 1.895 -0.153 -0.267
O 1.389 1.695 0.922
H -0.991 -2.492 -1.461
H 0.720 -1.814 -1.186
H -1.992 -0.689 -0.251
H 2.348 1.788 0.884

12
C=CN(C#N)C(=O)O conformer 4, 0.155 eV
C -0.014 -2.081 -0.407
C 0.536 -1.021 0.173
N 0.005 0.292 0.061
C -1.110 0.509 -0.647
N -2.074 0.748 -1.247
C 0.663 1.371 0.701
O 1.659 1.208 1.334
O 0.084 2.560 0.538
H -0.909 -2.015 -1.009
H 0.448 -3.045 -0.276
H 1.427 -1.040 0.778
H -0.716 2.513 -0.001

C=CN(C(=O)O)N(C)C

1: C1-C2-N3-C4 -180°; C2-N3-C4-O5 180°; N3-C4-O6-H13 -180°; C2-N3-N7-C8 116° | 0.000
2: C1-C2-N3-C4 180°; C2-N3-C4-O5 -1°; N3-C4-O6-H13 180°; C2-N3-N7-C8 -113° | 0.038
3: C1-C2-N3-C4 180°; C2-N3-C4-O5 0°; N3-C4-O6-H13 0°; C2-N3-N7-C8 -66° | 0.044
4: C1-C2-N3-C4 0°; C2-N3-C4-O5 0°; N3-C4-O6-H13 0°; C2-N3-N7-C8 -64° | 0.093
5: C1-C2-N3-C4 1°; C2-N3-C4-O5 0°; N3-C4-O6-H13 -180°; C2-N3-N7-C8 -113° | 0.164

19
C=CN(C(=O)O)N(C)C conformer 1, 0.000 eV
C -1.284 2.155 0.372
C -1.543 0.883 0.072
N -0.560 -0.113 -0.063
C -0.845 -1.412 -0.377
O -0.025 -2.291 -0.505
O -2.173 -1.622 -0.533
N 0.770 0.282 0.129
C 1.379 -0.365 1.283
C 1.558 0.175 -1.091
H -0.278 2.505 0.534
H -2.110 2.843 0.454
H -2.544 0.523 -0.091
H -2.247 -2.559 -0.746
H 0.735 -0.212 2.147
H 1.548 -1.433 1.135
H 2.331 0.129 1.472
H 1.043 0.712 -1.885
H 1.730 -0.859 -1.398
H 2.515 0.661 -0.910

19
C=CN(C(=O)O)N(C)C conformer 2, 0.038 eV
C 2.084 1.526 0.309
C 1.699 0.325 0.735
N 0.477 -0.281 0.398
C 0.206 -1.527 0.902
O 0.944 -2.163 1.616
O -1.004 -1.982 0.507
N -0.382 0.441 -0.435
C -1.607 0.864 0.223
C -0.570 -0.167 -1.741
H 1.462 2.121 -0.341
H 3.041 1.907 0.624
H 2.301 -0.292 1.384
H -1.079 -2.852 0.915
H -2.084 1.609 -0.412
H -1.350 1.333 1.170
H -2.310 0.046 0.400
H -1.181 -1.073 -1.713
H -1.054 0.567 -2.383
H 0.406 -0.402 -2.159

19
C=CN(C(=O)O)N(C)C conformer 3, 0.044 eV
C -2.157 -0.539 -0.382
C -1.170 -0.110 -1.172
N 0.142 0.195 -0.811
C 1.035 0.628 -1.804
O 0.723 0.752 -2.956
O 2.254 0.885 -1.331
N 0.660 0.098 0.489
C 0.057 1.046 1.422
C 0.720 -1.276 0.983
H -2.059 -0.709 0.676
H -3.118 -0.728 -0.831
H -1.323 0.044 -2.230
H 2.195 0.694 -0.374
H 0.661 1.052 2.327
H -0.973 0.803 1.687
H 0.082 2.037 0.976
H 1.206 -1.894 0.233
H -0.259 -1.700 1.211
H 1.324 -1.278 1.887

19
C=CN(C(=O)O)N(C)C conformer 4, 0.093 eV
C 0.135 1.384 2.326
C 0.010 1.000 1.055
N 0.105 -0.291 0.513
C 0.358 -1.441 1.256
O 0.519 -1.436 2.446
O 0.405 -2.551 0.511
N -0.059 -0.465 -0.878
C -1.402 -0.097 -1.317
C 0.988 0.212 -1.637
H 0.337 0.696 3.127
H 0.025 2.436 2.538
H -0.194 1.738 0.292
H 0.240 -2.252 -0.403
H -1.505 -0.379 -2.363
H -1.600 0.975 -1.224
H -2.129 -0.646 -0.725
H 1.957 -0.114 -1.270
H 0.926 1.303 -1.564
H 0.886 -0.071 -2.682

C=CN(C(=O)O)[S@](C)=O

1: C1-C2-N3-C4 -167°; C2-N3-C4-O5 4°; N3-C4-O6-H13 13°; C2-N3-S7-C8 -101°; hydrogen bond O6-H···O9 1.69 Å | 0.000
2: C1-C2-N3-C4 6°; C2-N3-C4-O5 -171°; N3-C4-O6-H13 179°; C2-N3-S7-C8 96° | 0.068
3: C1-C2-N3-C4 -174°; C2-N3-C4-O5 0°; N3-C4-O6-H13 177°; C2-N3-S7-C8 -125° | 0.125
4: C1-C2-N3-C4 -163°; C2-N3-C4-O5 -177°; N3-C4-O6-H13 180°; C2-N3-S7-C8 -135° | 0.141
5: C1-C2-N3-C4 -11°; C2-N3-C4-O5 1°; N3-C4-O6-H13 177°; C2-N3-S7-C8 -123° | 0.179

16
C=CN(C(=O)O)[S@](C)=O conformer 1, 0.000 eV
C 0.895 -0.776 2.166
C -0.007 0.086 1.698
N -0.549 0.102 0.394
C -1.275 1.256 -0.005
O -1.370 2.211 0.710
O -1.827 1.185 -1.210
S -0.110 -1.140 -0.677
C 1.121 -0.240 -1.615
O -1.251 -1.334 -1.601
H 1.325 -1.574 1.580
H 1.199 -0.688 3.196
H -0.408 0.885 2.302
H -1.809 0.263 -1.554
H 1.914 0.059 -0.933
H 1.504 -0.920 -2.373
H 0.649 0.624 -2.077

16
C=CN(C(=O)O)[S@](C)=O conformer 2, 0.068 eV
C -2.086 0.927 0.868
C -0.887 1.067 0.300
N -0.167 0.134 -0.469
C -0.535 -1.097 -0.930
O 0.250 -1.857 -1.456
O -1.832 -1.385 -0.748
S 1.487 0.552 -0.913
C 2.276 -0.342 0.425
O 1.624 1.971 -0.574
H -2.686 0.039 0.792
H -2.470 1.768 1.422
H -0.326 1.986 0.398
H -1.948 -2.267 -1.122
H 2.047 -1.399 0.321
H 1.908 0.070 1.362
H 3.345 -0.168 0.323

16
C=CN(C(=O)O)[S@](C)=O conformer 3, 0.125 eV
C -1.357 0.507 2.148
C -0.151 0.692 1.612
N 0.229 0.357 0.288
C 1.570 0.523 -0.029
O 2.407 0.923 0.738
O 1.831 0.162 -1.295
S -1.039 0.186 -0.882
C -0.644 -1.469 -1.441
O -0.804 1.088 -2.007
H -1.514 0.820 3.167
H -2.188 0.077 1.613
H 0.667 1.115 2.173
H 2.765 0.358 -1.430
H -0.664 -2.135 -0.581
H 0.323 -1.470 -1.931
H -1.432 -1.734 -2.143

16
C=CN(C(=O)O)[S@](C)=O conformer 4, 0.141 eV
C 0.761 -2.188 1.006
C 0.665 -1.534 -0.149
N 0.203 -0.198 -0.277
C -0.193 0.309 -1.501
O -0.541 1.443 -1.703
O -0.167 -0.636 -2.465
S 0.585 0.888 1.024
C -1.019 1.668 1.189
O 1.511 1.913 0.550
H 1.162 -3.189 1.002
H 0.472 -1.758 1.952
H 0.947 -1.992 -1.083
H -0.459 -0.182 -3.264
H -1.768 0.897 1.358
H -1.228 2.249 0.297
H -0.931 2.309 2.064

C=CN(C(=O)O)c1ccc(C(F)(F)F)cc1

1: C1-C2-N3-C4 180°; C2-N3-C4-O5 0°; N3-C4-O6-H20 -179°; C2-N3-C7-C8 -86°; C9-C10-C11-F12 -71° | 0.000
2: C1-C2-N3-C4 174°; C2-N3-C4-O5 -178°; N3-C4-O6-H20 179°; C2-N3-C7-C8 -73°; C9-C10-C11-F12 168° | 0.037
3: C1-C2-N3-C4 7°; C2-N3-C4-O5 3°; N3-C4-O6-H20 179°; C2-N3-C7-C8 -123°; C9-C10-C11-F12 -159° | 0.138
4: C1-C2-N3-C4 33°; C2-N3-C4-O5 -176°; N3-C4-O6-H20 178°; C2-N3-C7-C8 -136°; C9-C10-C11-F12 -95° | 0.179
5: C1-C2-N3-C4 180°; C2-N3-C4-O5 0°; N3-C4-O6-H20 0°; C2-N3-C7-C8 -85°; C9-C10-C11-F12 167° | 0.197

C=CN(C(=O)O)c1ccc(OC)cc1

1: C1-C2-N3-C4 -180°; C2-N3-C4-O5 0°; N3-C4-O6-H18 180°; C2-N3-C7-C8 -88°; C9-C10-O11-C12 179° | 0.000
2: C1-C2-N3-C4 -178°; C2-N3-C4-O5 179°; N3-C4-O6-H18 -180°; C2-N3-C7-C8 -98°; C9-C10-O11-C12 0° | 0.044
3: C1-C2-N3-C4 -1°; C2-N3-C4-O5 -1°; N3-C4-O6-H18 -180°; C2-N3-C7-C8 -82°; C9-C10-O11-C12 180° | 0.152